Bonds broken and formed (computed, isolated molecules, 298.15 K, bond dissociation enthalpies in kJ/mol, ±2 kJ/mol)

COC(=O)c1cc(O)nc(F)n1 + Cl (hydrogen chloride) -> O=C(OCCl)c1cc(O)nc(F)n1 + [H][H] (hydrogen); broken C-H in COC(=O)c1cc(O)nc(F)n1 416.3, Cl-H in Cl (hydrogen chloride) 431.1; formed C-Cl in O=C(OCCl)c1cc(O)nc(F)n1 341.5, H-H in [H][H] (hydrogen) 435.4; ΔH 847.4 - 776.9 = 70.5 kJ/mol

CC#CCC(O)C#N + Br (hydrogen bromide) -> CBr (bromomethane) + C#CCC(O)C#N; broken C-C in CC#CCC(O)C#N 530.5, Br-H in Br (hydrogen bromide) 364.7; formed C-Br in CBr (bromomethane) 293.5, C-H in C#CCC(O)C#N 559.6; ΔH 895.2 - 853.1 = 42.1 kJ/mol

CN(C)C=NCc1cccs1 + N (ammonia) -> NC=NCc1cccs1 + CNC (dimethylamine); broken C-N in CN(C)C=NCc1cccs1 384.7, N-H in N (ammonia) 448.6; formed C-N in NC=NCc1cccs1 411.0, N-H in CNC (dimethylamine) 392.6; ΔH 833.3 - 803.6 = 29.7 kJ/mol